Calculated reaction enthalpies from bond strengths (gas phase, 298.15 K, bond dissociation enthalpies in kcal/mol, from a machine-learned potential, ±0.5 kcal/mol)

COC(=O)C(F)Cc1ccc(N)cc1 + [H][H] → Nc1ccc(CCF)cc1 + COC=O; broken C-C in COC(=O)C(F)Cc1ccc(N)cc1 91.5, H-H in [H][H] 104.1; formed C-H in Nc1ccc(CCF)cc1 99.9, C-H in COC=O 99.4; ΔH 195.6 - 199.3 = -3.7 kcal/mol

C=CCN(C)C(=O)CCl + CCl → CCN(C)C(=O)CCl + C=CCl; broken C-C in C=CCN(C)C(=O)CCl 93.7, C-Cl in CCl 83.6; formed C-C in CCN(C)C(=O)CCl 82.7, C-Cl in C=CCl 94.6; ΔH 177.3 - 177.3 = 0.0 kcal/mol

C#CC=CO[Si](C)(C)C + CCl → CC=CO[Si](C)(C)C + C#CCl; broken C-C in C#CC=CO[Si](C)(C)C 139.9, C-Cl in CCl 83.6; formed C-C in CC=CO[Si](C)(C)C 102.4, C-Cl in C#CCl 109.6; ΔH 223.5 - 212.0 = 11.5 kcal/mol